# Computed electron affinities of radicals (isolated molecules, 298.15 K, ±0.5 kcal/mol)

{"radical": "[NH]CNC(=O)C(N)C=O", "anion": "[NH-]CNC(=O)C(N)C=O", "electron_affinity_kcal_per_mol": 35.8}
{"radical": "NCNC(=O)[C](N)C=O", "anion": "NCNC(=O)[C-](N)C=O", "electron_affinity_kcal_per_mol": 49.7}
{"radical": "NC[N]C(=O)C(N)C=O", "anion": "NC[N-]C(=O)C(N)C=O", "electron_affinity_kcal_per_mol": 78.8}